Computed effects of one substituent (gas phase, 298.15 K, ±0.6 kcal/mol)

**Deprotonation enthalpy**

{"substituent": "chloro", "molecule": "NC(C(=O)NCCl)c1cccs1", "product": "NC(C(=O)[N-]CCl)c1cccs1", "deprotonation_enthalpy_kcal_per_mol": 341.3}
{"substituent": "phenoxy", "molecule": "NC(C(=O)NCOc1ccccc1)c1cccs1", "product": "NC(C(=O)[N-]COc1ccccc1)c1cccs1", "deprotonation_enthalpy_kcal_per_mol": 341.8}
{"substituent": "dimethylamino", "molecule": "CN(C)CNC(=O)C(N)c1cccs1", "product": "CN(C)C[N-]C(=O)C(N)c1cccs1", "deprotonation_enthalpy_kcal_per_mol": 350.4}
{"substituent": "tert-butyl", "molecule": "CC(C)(C)CNC(=O)C(N)c1cccs1", "product": "CC(C)(C)C[N-]C(=O)C(N)c1cccs1", "deprotonation_enthalpy_kcal_per_mol": 350.7}
{"substituent": "isopropenyl", "molecule": "C=C(C)CNC(=O)C(N)c1cccs1", "product": "C=C(C)C[N-]C(=O)C(N)c1cccs1", "deprotonation_enthalpy_kcal_per_mol": 351.9}
{"substituent": "H", "molecule": "CNC(=O)C(N)c1cccs1", "product": "C[N-]C(=O)C(N)c1cccs1", "deprotonation_enthalpy_kcal_per_mol": 352.6}

**Proton affinity**

{"substituent": "hydroxy", "molecule": "Oc1ccnc(S)n1", "product": "Oc1ccnc(S)[nH+]1", "proton_affinity_kcal_per_mol": 209.4}
{"substituent": "carbamoyl", "molecule": "NC(=O)c1ccnc(S)n1", "product": "NC(=O)c1ccnc(S)[nH+]1", "proton_affinity_kcal_per_mol": 212.0}
{"substituent": "4-cyanophenyl", "molecule": "N#Cc1ccc(-c2ccnc(S)n2)cc1", "product": "N#Cc1ccc(-c2ccnc(S)[nH+]2)cc1", "proton_affinity_kcal_per_mol": 212.7}
{"substituent": "acetyl", "molecule": "CC(=O)c1ccnc(S)n1", "product": "CC(=O)c1ccnc(S)[nH+]1", "proton_affinity_kcal_per_mol": 214.2}
{"substituent": "acetoxy", "molecule": "CC(=O)Oc1ccnc(S)n1", "product": "CC(=O)Oc1ccnc(S)[nH+]1", "proton_affinity_kcal_per_mol": 217.0}
{"substituent": "methoxycarbonyl", "molecule": "COC(=O)c1ccnc(S)n1", "product": "COC(=O)c1ccnc(S)[nH+]1", "proton_affinity_kcal_per_mol": 217.3}
{"substituent": "amino", "molecule": "Nc1ccnc(S)n1", "product": "Nc1ccnc(S)[nH+]1", "proton_affinity_kcal_per_mol": 217.4}
{"substituent": "2-thienyl", "molecule": "Sc1nccc(-c2cccs2)n1", "product": "Sc1nccc(-c2cccs2)[nH+]1", "proton_affinity_kcal_per_mol": 218.7}
{"substituent": "hydroxymethyl", "molecule": "OCc1ccnc(S)n1", "product": "OCc1ccnc(S)[nH+]1", "proton_affinity_kcal_per_mol": 219.1}
{"substituent": "tert-butyl", "molecule": "CC(C)(C)c1ccnc(S)n1", "product": "CC(C)(C)c1ccnc(S)[nH+]1", "proton_affinity_kcal_per_mol": 220.3}
{"substituent": "acetamido", "molecule": "CC(=O)Nc1ccnc(S)n1", "product": "CC(=O)Nc1ccnc(S)[nH+]1", "proton_affinity_kcal_per_mol": 220.9}
{"substituent": "dimethylamino", "molecule": "CN(C)c1ccnc(S)n1", "product": "CN(C)c1ccnc(S)[nH+]1", "proton_affinity_kcal_per_mol": 223.9}

{"substituent": "cyano", "molecule": "CC(=O)Oc1cnc(C#N)cn1", "product": "CC(=O)Oc1c[nH+]c(C#N)cn1", "proton_affinity_kcal_per_mol": 199.6}
{"substituent": "nitro", "molecule": "CC(=O)Oc1cnc([N+](=O)[O-])cn1", "product": "CC(=O)Oc1c[nH+]c([N+](=O)[O-])cn1", "proton_affinity_kcal_per_mol": 200.0}
{"substituent": "fluoro", "molecule": "CC(=O)Oc1cnc(F)cn1", "product": "CC(=O)Oc1c[nH+]c(F)cn1", "proton_affinity_kcal_per_mol": 201.3}
{"substituent": "trifluoromethyl", "molecule": "CC(=O)Oc1cnc(C(F)(F)F)cn1", "product": "CC(=O)Oc1c[nH+]c(C(F)(F)F)cn1", "proton_affinity_kcal_per_mol": 202.7}
{"substituent": "chloro", "molecule": "CC(=O)Oc1cnc(Cl)cn1", "product": "CC(=O)Oc1c[nH+]c(Cl)cn1", "proton_affinity_kcal_per_mol": 206.3}
{"substituent": "methylsulfonyl", "molecule": "CC(=O)Oc1cnc(S(C)(=O)=O)cn1", "product": "CC(=O)Oc1c[nH+]c(S(C)(=O)=O)cn1", "proton_affinity_kcal_per_mol": 206.9}
{"substituent": "bromo", "molecule": "CC(=O)Oc1cnc(Br)cn1", "product": "CC(=O)Oc1c[nH+]c(Br)cn1", "proton_affinity_kcal_per_mol": 207.5}
{"substituent": "hydroxy", "molecule": "CC(=O)Oc1cnc(O)cn1", "product": "CC(=O)Oc1c[nH+]c(O)cn1", "proton_affinity_kcal_per_mol": 208.3}
{"substituent": "formyl", "molecule": "CC(=O)Oc1cnc(C=O)cn1", "product": "CC(=O)Oc1c[nH+]c(C=O)cn1", "proton_affinity_kcal_per_mol": 209.1}
{"substituent": "carboxy", "molecule": "CC(=O)Oc1cnc(C(=O)O)cn1", "product": "CC(=O)Oc1c[nH+]c(C(=O)O)cn1", "proton_affinity_kcal_per_mol": 210.6}
{"substituent": "mercapto", "molecule": "CC(=O)Oc1cnc(S)cn1", "product": "CC(=O)Oc1c[nH+]c(S)cn1", "proton_affinity_kcal_per_mol": 210.8}
{"substituent": "carbamoyl", "molecule": "CC(=O)Oc1cnc(C(N)=O)cn1", "product": "CC(=O)Oc1c[nH+]c(C(N)=O)cn1", "proton_affinity_kcal_per_mol": 211.7}
{"substituent": "H", "molecule": "CC(=O)Oc1cnccn1", "product": "CC(=O)Oc1c[nH+]ccn1", "proton_affinity_kcal_per_mol": 211.9}
{"substituent": "methoxy", "molecule": "COc1cnc(OC(C)=O)cn1", "product": "COc1cnc(OC(C)=O)c[nH+]1", "proton_affinity_kcal_per_mol": 212.8}
{"substituent": "ethynyl", "molecule": "C#Cc1cnc(OC(C)=O)cn1", "product": "C#Cc1cnc(OC(C)=O)c[nH+]1", "proton_affinity_kcal_per_mol": 213.1}
{"substituent": "acetyl", "molecule": "CC(=O)Oc1cnc(C(C)=O)cn1", "product": "CC(=O)Oc1c[nH+]c(C(C)=O)cn1", "proton_affinity_kcal_per_mol": 213.4}
{"substituent": "methylthio", "molecule": "CSc1cnc(OC(C)=O)cn1", "product": "CSc1cnc(OC(C)=O)c[nH+]1", "proton_affinity_kcal_per_mol": 214.4}
{"substituent": "vinyl", "molecule": "C=Cc1cnc(OC(C)=O)cn1", "product": "C=Cc1cnc(OC(C)=O)c[nH+]1", "proton_affinity_kcal_per_mol": 215.3}
{"substituent": "acetoxy", "molecule": "CC(=O)Oc1cnc(OC(C)=O)cn1", "product": "CC(=O)Oc1c[nH+]c(OC(C)=O)cn1", "proton_affinity_kcal_per_mol": 215.5}
{"substituent": "methoxycarbonyl", "molecule": "COC(=O)c1cnc(OC(C)=O)cn1", "product": "COC(=O)c1cnc(OC(C)=O)c[nH+]1", "proton_affinity_kcal_per_mol": 216.2}
{"substituent": "amino", "molecule": "CC(=O)Oc1cnc(N)cn1", "product": "CC(=O)Oc1c[nH+]c(N)cn1", "proton_affinity_kcal_per_mol": 216.4}
{"substituent": "cyclopropyl", "molecule": "CC(=O)Oc1cnc(C2CC2)cn1", "product": "CC(=O)Oc1c[nH+]c(C2CC2)cn1", "proton_affinity_kcal_per_mol": 216.7}
{"substituent": "ethyl", "molecule": "CCc1cnc(OC(C)=O)cn1", "product": "CCc1cnc(OC(C)=O)c[nH+]1", "proton_affinity_kcal_per_mol": 217.0}
{"substituent": "isopropyl", "molecule": "CC(=O)Oc1cnc(C(C)C)cn1", "product": "CC(=O)Oc1c[nH+]c(C(C)C)cn1", "proton_affinity_kcal_per_mol": 217.9}
{"substituent": "hydroxymethyl", "molecule": "CC(=O)Oc1cnc(CO)cn1", "product": "CC(=O)Oc1c[nH+]c(CO)cn1", "proton_affinity_kcal_per_mol": 218.7}
{"substituent": "phenyl", "molecule": "CC(=O)Oc1cnc(-c2ccccc2)cn1", "product": "CC(=O)Oc1c[nH+]c(-c2ccccc2)cn1", "proton_affinity_kcal_per_mol": 219.0}
{"substituent": "tert-butyl", "molecule": "CC(=O)Oc1cnc(C(C)(C)C)cn1", "product": "CC(=O)Oc1c[nH+]c(C(C)(C)C)cn1", "proton_affinity_kcal_per_mol": 219.6}
{"substituent": "acetamido", "molecule": "CC(=O)Nc1cnc(OC(C)=O)cn1", "product": "CC(=O)Nc1cnc(OC(C)=O)c[nH+]1", "proton_affinity_kcal_per_mol": 220.6}
{"substituent": "benzyl", "molecule": "CC(=O)Oc1cnc(Cc2ccccc2)cn1", "product": "CC(=O)Oc1c[nH+]c(Cc2ccccc2)cn1", "proton_affinity_kcal_per_mol": 222.3}
{"substituent": "dimethylamino", "molecule": "CC(=O)Oc1cnc(N(C)C)cn1", "product": "CC(=O)Oc1c[nH+]c(N(C)C)cn1", "proton_affinity_kcal_per_mol": 222.9}
{"substituent": "aminomethyl", "molecule": "CC(=O)Oc1cnc(CN)cn1", "product": "CC(=O)Oc1c[nH+]c(CN)cn1", "proton_affinity_kcal_per_mol": 224.1}